Computed geometry (isolated molecules, Å, at the energy minimum):

27
C11H13NO2
O -1.6568 -1.6299 -1.8434
H -2.8736 -3.8466 -2.2615
H -0.5255 -1.3423 1.3001
H 1.9002 3.2066 2.1380
H 1.8241 0.7450 2.1960
C -2.0034 -4.0037 -1.6349
H -2.3105 -4.3858 -0.6631
C 1.5287 -1.7571 0.6367
H -0.3287 5.2167 0.1585
N 0.5034 4.7772 0.5153
H 0.8059 5.2172 1.3684
H 2.4747 -1.2460 0.5403
C 0.2709 -0.9154 0.7024
C 0.5987 -1.7003 -0.5223
C 1.1878 1.2831 1.5051
O -0.1299 -2.8859 -0.7689
C 0.4196 3.3834 0.5933
C -0.4640 1.2879 -0.2270
H -1.1175 0.7453 -0.8983
C -1.2817 -2.7033 -1.4502
H -1.3383 -4.7376 -2.0834
C -0.4265 2.6742 -0.2619
C 0.3414 0.5710 0.6591
H -1.0505 3.2144 -0.9625
H 1.5435 -2.6748 1.2040
H 0.8774 -1.1643 -1.4170
C 1.2305 2.6711 1.4772

Structure: CC(=O)O[C@@H]1C[C@H]1c1ccc(N)cc1

26
C9H14N2S
C 1.2333 -2.0386 -0.7773
H -1.0338 -0.1994 -1.1798
H -1.8714 1.1398 1.5036
C -1.7473 1.7016 0.5774
H 2.5922 -3.5962 -1.6745
C -0.4273 -1.0298 0.7024
H 0.5992 1.3607 1.9229
H 1.7078 1.6940 0.5907
C -0.3627 1.4768 -0.0335
S 1.3379 -0.3771 -1.3175
H -0.9689 2.0603 -2.0374
C 0.7080 1.8882 0.9753
N 1.2863 -4.2080 -0.1675
H 0.6188 2.9552 1.1825
H -0.1758 -4.0328 1.2318
C -0.2545 -0.0003 -0.4395
H 0.0155 -0.6649 1.6325
H -0.3811 3.3920 -1.0347
C 1.8219 -3.2997 -0.9849
H 0.7611 2.2454 -1.7326
H -1.8850 2.7582 0.8090
H -2.5361 1.4024 -0.1148
C 0.3065 -2.2283 0.2132
H -1.4871 -1.2103 0.8804
N 0.3715 -3.5313 0.5585
C -0.2291 2.3419 -1.2863

Structure: CC(C)(C)[C@@H]1Cc2[nH]ncc2S1

31
C11H16N2OS
N 4.5331 -2.3220 2.5436
H 0.5502 -1.3665 -2.0191
S 3.6959 0.0787 2.3333
H -0.9684 0.0726 -3.3192
H -2.8241 2.0176 -0.6731
C -0.2765 -0.8663 -1.5119
N 3.5316 -2.3618 1.6127
C 2.9929 -1.1926 1.3892
H -0.5295 2.0793 0.2902
H -0.6589 -1.5529 -0.7539
H -1.8553 1.9015 2.1453
H -1.7506 -1.4582 -2.9676
C -2.0110 1.4774 -1.1593
H 1.6001 -1.9237 -0.0530
H 5.4735 -0.8948 3.7430
C -1.3819 -0.5390 -2.5112
C 1.9139 -1.0100 0.4324
H 0.6182 1.0758 -1.5934
H -2.4241 0.2882 2.6248
H 1.6869 1.0525 0.6847
H -3.2885 0.4780 -2.5793
O -1.3828 0.3149 0.9010
C -2.5257 0.2173 -1.8449
C 4.7264 -1.1228 3.0003
C 1.3402 0.1653 0.1591
C -0.9180 1.1480 -0.1471
C 0.2330 0.3957 -0.8225
H -3.2417 1.1594 1.3164
H -1.5852 2.1580 -1.9020
C -2.2743 0.9574 1.7825
H -2.9998 -0.4270 -1.1012

Structure: CO[C@@H]1CCCC[C@@H]1/C=C/c1nncs1

31
C11H16N2OS
H 0.7334 -1.2441 -2.5118
H 1.3370 2.3881 0.8158
H -0.6337 1.0981 -0.0067
H 2.6219 2.4350 -1.3253
H 2.7498 0.0034 -1.7594
C -2.4871 0.2013 1.8166
C 1.8622 0.5553 -2.0770
O 1.4755 -1.4250 0.1099
H 0.8956 0.0912 2.4265
C 1.5420 -2.7556 -0.3460
H 0.8899 2.4142 -1.6122
H 2.0004 0.8132 -3.1279
C 0.0082 0.2363 1.8212
H 1.8150 -2.8160 -1.4026
H -1.1820 -0.1494 3.4945
C 1.7265 1.8186 -1.2339
C 0.6355 -0.3358 -1.9156
S -3.9053 0.4227 2.7880
C -1.1734 0.0797 2.4369
H 0.5858 -3.2680 -0.2012
N -4.0753 0.2992 0.2514
H 2.3446 0.9557 0.6406
N -2.7474 0.1505 0.5351
H -0.5258 -1.2798 -0.3598
C 0.3933 -0.6907 -0.4528
C 0.2443 0.5819 0.3858
C 1.4758 1.4766 0.2309
H -0.2556 0.1819 -2.2810
H 2.3070 -3.2564 0.2415
H -5.8641 0.5713 1.2940
C -4.7942 0.4465 1.3244

Structure: CO[C@@H]1CCCC[C@@H]1/C=C\c1nncs1

31
C11H16N2OS
H -3.2551 -2.0972 -0.1259
H 1.5880 2.1174 3.0594
C 0.6030 1.8917 2.6613
H 0.2934 2.6998 1.9913
C 4.0013 1.1610 -3.8417
H 0.3316 -1.5989 0.8448
H -1.1407 -0.9949 2.7993
H -1.8463 0.6146 2.8888
H 0.1310 -0.5739 -2.5355
N 1.9865 0.2919 -4.1095
C 0.9868 -0.2275 -1.9725
O 0.7107 0.6714 1.9626
H 4.9508 1.5844 -4.1261
C -2.7793 -0.6752 1.4306
C -0.0747 -0.7702 0.2509
C -1.3038 -1.2665 -0.5050
C 1.0256 -0.2711 -0.6362
H -2.0146 -2.6351 0.9938
C -1.5597 -0.1813 2.2007
C -2.3861 -1.7658 0.4436
C -0.4677 0.3126 1.2605
S 3.5624 0.9065 -2.2010
H -3.2277 0.1598 0.8841
H -1.0113 -2.0565 -1.1980
C 2.0671 0.2759 -2.8055
H -3.5360 -1.0391 2.1261
N 3.1046 0.8029 -4.7092
H -1.7074 -0.4476 -1.1089
H 1.9056 0.0916 -0.1163
H -0.1052 1.8307 3.4906
H -0.8328 1.1889 0.7030

Structure: CO[C@@H]1CCCC[C@H]1/C=C/c1nncs1

31
C11H16N2OS
H -2.4985 0.7223 -2.1659
H -1.5628 1.8185 0.0110
H 5.5436 1.4328 2.0415
C -0.1859 0.1672 0.2020
C -1.6922 -3.1515 0.0516
H 0.4825 1.3734 -2.2069
H -1.1463 -0.1042 2.1642
H -1.4145 0.4646 -3.5199
H -1.3402 -4.0074 0.6207
H -2.1559 -0.6630 -0.0057
H 0.1371 2.2843 0.0528
C 2.1614 0.8235 2.1055
H -1.7980 -1.6437 -2.2601
H -0.1019 -1.1784 -2.1891
C -0.2031 0.1595 1.6964
O -0.7326 -2.1315 0.2038
H -0.8305 2.5394 -2.2433
C -0.5410 1.5568 -1.8686
N 2.5103 1.2747 0.9276
C -1.1327 -0.8890 -0.3500
H 0.6559 0.3935 3.5879
C -1.1086 -0.8928 -1.8724
C -1.4639 0.4823 -2.4305
C -0.5623 1.5508 -0.3456
H -1.8166 -3.4506 -0.9914
N 3.8475 1.5335 0.8270
S 3.4946 0.6995 3.2061
H -2.6647 -2.8363 0.4441
C 0.8143 0.4527 2.5192
C 4.4816 1.2836 1.9340
H 0.8233 -0.0642 -0.1461

Structure: CO[C@@H]1CCCC[C@H]1/C=C\c1nncs1